Conformers, computed (isolated molecules, atoms numbered as in the SMILES, hydrogens last, ±0.004 eV)

**CCN1C[C@H](C(=O)OC)CC1=O**

{"conformer": "1", "shape": "C1-C2-N3-C4 68°; C4-C5-C6-O7 -23°; C5-C6-O8-C9 176°", "delta_e_ev": 0.000}
{"conformer": "2", "shape": "C1-C2-N3-C4 79°; C4-C5-C6-O7 1°; C5-C6-O8-C9 180°", "delta_e_ev": 0.006}
{"conformer": "3", "shape": "C1-C2-N3-C4 70°; C4-C5-C6-O7 -105°; C5-C6-O8-C9 -178°", "delta_e_ev": 0.008}
{"conformer": "4", "shape": "C1-C2-N3-C4 -73°; C4-C5-C6-O7 5°; C5-C6-O8-C9 -180°", "delta_e_ev": 0.009}
{"conformer": "5", "shape": "C1-C2-N3-C4 -73°; C4-C5-C6-O7 -6°; C5-C6-O8-C9 179°", "delta_e_ev": 0.012}

**CCN1C[C@H](C(C)C)CC1=O**

{"conformer": "1", "shape": "C1-C2-N3-C4 75°; C4-C5-C6-C7 -179°", "delta_e_ev": 0.000}
{"conformer": "2", "shape": "C1-C2-N3-C4 80°; C4-C5-C6-C7 -55°", "delta_e_ev": 0.041}
{"conformer": "3", "shape": "C1-C2-N3-C4 -73°; C4-C5-C6-C7 -61°", "delta_e_ev": 0.044}
{"conformer": "4", "shape": "C1-C2-N3-C4 -78°; C4-C5-C6-C7 -56°", "delta_e_ev": 0.047}
{"conformer": "5", "shape": "C1-C2-N3-C4 73°; C4-C5-C6-C7 170°", "delta_e_ev": 0.068}

**CCN1C[C@H](C(F)(F)F)CC1=O**

{"conformer": "1", "shape": "C1-C2-N3-C4 75°; C4-C5-C6-F7 178°", "delta_e_ev": 0.000}
{"conformer": "2", "shape": "C1-C2-N3-C4 76°; C4-C5-C6-F7 -58°", "delta_e_ev": 0.017}
{"conformer": "3", "shape": "C1-C2-N3-C4 -75°; C4-C5-C6-F7 62°", "delta_e_ev": 0.019}

**CCN1C[C@H](C=O)CC1=O**

{"conformer": "1", "shape": "C1-C2-N3-C4 81°; C4-C5-C6-O7 7°", "delta_e_ev": 0.000}
{"conformer": "2", "shape": "C1-C2-N3-C4 -75°; C4-C5-C6-O7 8°", "delta_e_ev": 0.002}
{"conformer": "3", "shape": "C1-C2-N3-C4 75°; C4-C5-C6-O7 -1°", "delta_e_ev": 0.025}
{"conformer": "4", "shape": "C1-C2-N3-C4 -80°; C4-C5-C6-O7 0°", "delta_e_ev": 0.032}
{"conformer": "5", "shape": "C1-C2-N3-C4 80°; C4-C5-C6-O7 -124°", "delta_e_ev": 0.038}

**CCN1C[C@H](CN)CC1=O**

{"conformer": "1", "shape": "C1-C2-N3-C4 78°; C4-C5-C6-N7 65°; C5-C6-N7-H21 -171°", "delta_e_ev": 0.000}
{"conformer": "2", "shape": "C1-C2-N3-C4 -77°; C4-C5-C6-N7 65°; C5-C6-N7-H21 -171°", "delta_e_ev": 0.001}
{"conformer": "3", "shape": "C1-C2-N3-C4 76°; C4-C5-C6-N7 59°; C5-C6-N7-H21 -174°", "delta_e_ev": 0.012}
{"conformer": "4", "shape": "C1-C2-N3-C4 -74°; C4-C5-C6-N7 -179°; C5-C6-N7-H21 -72°", "delta_e_ev": 0.033}
{"conformer": "5", "shape": "C1-C2-N3-C4 74°; C4-C5-C6-N7 179°; C5-C6-N7-H21 -67°", "delta_e_ev": 0.046}

**CCN1C[C@H](Cl)CC1=O**

{"conformer": "1", "shape": "C1-C2-N3-C4 -75°", "delta_e_ev": 0.000}
{"conformer": "2", "shape": "C1-C2-N3-C4 83°", "delta_e_ev": 0.001}
{"conformer": "3", "shape": "C1-C2-N3-C4 -78°", "delta_e_ev": 0.010}

19
CCN1C[C@H](Cl)CC1=O conformer 1, 0.000 eV
C -2.48 -0.48 0.06
C -1.56 0.72 -0.13
N -0.16 0.35 -0.11
C 0.55 -0.00 1.10
C 2.01 -0.03 0.65
Cl 2.73 1.60 0.83
C 1.92 -0.39 -0.83
C 0.54 0.09 -1.25
O 0.13 0.21 -2.38
H -2.34 -1.19 -0.75
H -3.52 -0.15 0.05
H -2.29 -0.98 1.00
H -1.73 1.19 -1.09
H -1.72 1.46 0.65
H 0.38 0.73 1.89
H 0.26 -0.99 1.47
H 2.62 -0.70 1.24
H 1.95 -1.48 -0.95
H 2.70 0.05 -1.44

19
CCN1C[C@H](Cl)CC1=O conformer 2, 0.001 eV
C -0.30 2.46 0.06
C 0.73 1.47 0.57
N 0.36 0.10 0.27
C 0.62 -0.53 -1.00
C -0.29 -1.76 -0.97
Cl -1.89 -1.34 -1.67
C -0.44 -2.06 0.51
C -0.23 -0.71 1.18
O -0.52 -0.41 2.32
H -0.44 2.37 -1.02
H 0.01 3.48 0.28
H -1.26 2.28 0.54
H 1.71 1.66 0.13
H 0.83 1.54 1.65
H 0.38 0.13 -1.84
H 1.67 -0.84 -1.09
H 0.09 -2.59 -1.56
H 0.36 -2.73 0.85
H -1.39 -2.50 0.78

19
CCN1C[C@H](Cl)CC1=O conformer 3, 0.010 eV
C -2.51 0.02 -0.58
C -1.38 1.00 -0.29
N -0.10 0.33 -0.11
C 0.26 -0.34 1.12
C 1.54 -1.06 0.72
Cl 2.59 -1.38 2.12
C 2.16 -0.15 -0.32
C 0.96 0.54 -0.95
O 0.94 1.17 -1.98
H -3.45 0.56 -0.69
H -2.31 -0.53 -1.49
H -2.63 -0.69 0.24
H -1.24 1.69 -1.13
H -1.59 1.59 0.60
H -0.52 -1.03 1.44
H 0.45 0.37 1.93
H 1.30 -2.03 0.29
H 2.78 0.61 0.15
H 2.76 -0.67 -1.07